## Conformers of CC(C)/N=C/C=C\S, computed (gas phase, atoms numbered as in the SMILES, hydrogens last, ±0.4 kJ/mol)

| conformer | shape | energy above the lowest (kJ/mol) |
| --- | --- | --- |
| 1 | C1-C2-N4-C5 119°; N4-C5-C6-C7 0°; C6-C7-S8-H19 0° | 0.0 |
| 2 | C1-C2-N4-C5 123°; N4-C5-C6-C7 0°; C6-C7-S8-H19 0° | 9.3 |
| 3 | C1-C2-N4-C5 120°; N4-C5-C6-C7 179°; C6-C7-S8-H19 176° | 10.3 |
| 4 | C1-C2-N4-C5 119°; N4-C5-C6-C7 -180°; C6-C7-S8-H19 1° | 13.4 |
| 5 | C1-C2-N4-C5 62°; N4-C5-C6-C7 180°; C6-C7-S8-H19 179° | 23.1 |